## Electron affinities of radicals, calculated (gas phase, 298.15 K, from a machine-learned potential, ±0.019 eV)

radical            anion               electron affinity (eV)
CC(=N)[CH]C#N      CC(=N)[CH-]C#N      2.346
CC(=N)[CH]C(=O)O   CC(=N)[CH-]C(=O)O   2.566
CC(=N)CC([O])=O    CC(=N)CC(=O)[O-]    3.722
CC(=N)[CH]C(C)=O   CC(=N)[CH-]C(C)=O   2.431
[CH2]C(=O)CC(C)=N  [CH2-]C(=O)CC(C)=N  2.173
CC(=N)CC[O]        CC(=N)CC[O-]        2.232
CC(=N)C[NH]        CC(=N)C[NH-]        1.221
CC(=N)C[O]         CC(=N)C[O-]         2.389